## Geometry, calculated (gas phase, Å, at the energy minimum)

### O[C@@H](c1cnc[nH]1)[C@@H]1C[C@@H]2C[C@H]3COCC[C@H]3[C@H]2CS1, C15H22N2O2S

Rotational constants (GHz): 0.999, 0.134, 0.128

42
O[C@@H](c1cnc[nH]1)[C@@H]1C[C@@H]2C[C@H]3COCC[C@H]3[C@H]2CS1 C15H22N2O2S
C 0.897 4.056 -1.074
O -2.196 -3.941 1.617
H -1.564 -3.082 -1.562
H -1.010 3.770 -2.138
O 2.453 2.810 0.260
H -3.221 -4.257 -0.088
C 0.272 1.779 -0.191
C 0.319 0.895 1.055
H 0.991 -2.963 1.825
N 0.221 5.413 -2.750
H -1.633 -5.042 -0.032
H -1.476 -1.389 2.449
H 1.452 -1.269 0.041
H 2.721 5.083 -0.813
H -1.363 -0.249 0.453
H -0.812 -0.630 -1.893
H -0.176 1.442 1.864
H 1.359 0.744 1.354
H -0.390 -4.882 1.898
N 1.840 5.029 -1.293
C -0.876 -3.924 2.126
C 0.386 -1.276 -0.219
S 0.951 0.988 -1.693
C 1.073 3.064 0.033
H -2.186 -2.059 -0.273
C -2.185 -4.124 0.213
H 0.776 -1.249 -2.358
H 1.957 6.643 -2.691
C -0.355 -0.445 0.832
C -1.559 -2.928 -0.481
C 1.392 5.810 -2.310
C -0.460 -1.376 2.055
C -0.095 4.315 -1.982
H 0.525 -3.443 -0.440
H 0.718 3.501 0.971
H -0.965 -3.837 3.208
C 0.237 -0.680 -1.599
C -0.053 -2.782 1.555
H 2.733 2.173 -0.411
H -0.765 2.058 -0.394
C -0.131 -2.697 0.018
H 0.200 -1.048 2.860

### O[C@@H](c1cnc[nH]1)[C@@H]1C[C@H]2C[C@H]3COCC[C@@H]3[C@H]2CS1, C15H22N2O2S

Rotational constants (GHz): 0.589, 0.179, 0.163

42
O[C@@H](c1cnc[nH]1)[C@@H]1C[C@H]2C[C@H]3COCC[C@@H]3[C@H]2CS1 C15H22N2O2S
H 1.620 -1.604 1.708
C -1.266 1.328 2.094
H -0.969 1.091 0.003
H -2.034 1.084 2.838
O -2.379 3.414 1.684
H -0.360 3.118 1.322
H 0.486 -2.684 0.927
C 2.757 -0.991 -2.124
H -0.690 -1.557 2.660
C 3.800 -0.751 -4.049
H 4.375 -1.017 -4.918
C -1.134 2.833 2.049
C 0.725 -1.630 1.079
H -1.657 -2.591 -0.113
C -2.826 2.985 0.408
N 3.287 0.429 -3.801
H 3.738 -2.622 -3.033
C -1.679 -0.700 0.927
C 2.630 0.288 -2.599
C -1.673 -1.527 -0.348
C -1.734 0.811 0.741
H 0.272 0.445 3.396
O 2.057 -3.071 -1.163
H -2.095 3.285 -0.354
H 1.329 0.044 -0.135
C -0.028 0.478 2.350
H -2.563 -1.000 1.500
C 2.298 -1.700 -0.888
N 3.515 -1.643 -3.064
H -3.753 3.525 0.223
H 2.099 1.112 -2.154
H -3.835 1.183 1.023
H -3.337 1.200 -0.676
C -3.035 1.475 0.338
S -0.299 -1.121 -1.462
H 0.815 0.885 1.782
C 1.083 -1.012 -0.265
H 3.098 -1.701 -0.143
C -0.415 -0.925 1.815
H -2.568 -1.335 -0.940
H -0.875 3.261 3.016
H 1.222 -3.095 -1.651

### O[C@@H](c1cncc2c1CCOC2)[C@@H]1N[C@@H]2[C@H]1NC[C@H]1OCO[C@@H]21, C16H21N3O4

Rotational constants (GHz): 0.505, 0.141, 0.137

44
O[C@@H](c1cncc2c1CCOC2)[C@@H]1N[C@@H]2[C@H]1NC[C@H]1OCO[C@@H]21 C16H21N3O4
C 0.179 -0.274 3.188
C 2.594 -0.251 -1.289
H -0.565 -1.880 -4.802
O -1.998 2.579 3.356
C 1.295 -0.005 -1.728
O 1.643 2.315 -1.269
C 1.246 -2.269 -2.502
H 1.004 0.331 3.584
C -1.483 1.541 2.524
H -1.910 2.831 5.386
C 0.509 0.865 1.128
H 0.227 -1.256 3.653
H 3.045 -3.364 -2.079
H -0.917 0.076 -3.397
H -1.947 -0.325 3.522
H 1.208 2.998 -0.737
O -1.077 1.079 4.763
H 0.291 2.725 2.391
C -0.200 1.229 -0.189
N 3.215 -1.430 -1.406
C 2.536 -2.409 -1.999
H -2.189 -2.021 -4.109
C -0.269 2.038 1.758
C -1.129 -2.007 -3.870
H 1.004 -3.557 -4.195
O -0.824 -3.264 -3.297
H -3.071 1.581 4.808
H -1.514 -0.914 -2.072
N -0.525 2.557 0.392
H -1.064 0.578 -0.347
H 0.003 1.608 -2.289
C -2.087 2.043 4.660
H 3.157 0.549 -0.831
H 1.578 1.090 1.075
H 0.909 -1.103 1.457
N 0.217 -0.420 1.733
C 0.652 1.328 -1.451
H -2.257 1.211 1.826
C -1.135 0.408 3.514
H -1.466 2.897 0.234
C -0.800 -0.888 -2.899
C 0.601 -1.042 -2.365
C 0.574 -3.428 -3.193
H 0.738 -4.349 -2.636

### O[C@@H](c1cncc2c1CCOC2)[C@@H]1N[C@@H]2[C@H]1NC[C@H]1OCO[C@H]21, C16H21N3O4

Rotational constants (GHz): 0.483, 0.158, 0.144

44
O[C@@H](c1cncc2c1CCOC2)[C@@H]1N[C@@H]2[C@H]1NC[C@H]1OCO[C@H]21 C16H21N3O4
H 1.852 3.145 -3.005
N -3.386 1.930 -0.172
C 0.348 1.745 -2.330
C -0.778 4.292 -1.514
O 2.948 -1.858 2.642
O -2.156 -1.687 -1.607
H 1.208 -0.208 3.445
H -0.814 -3.644 1.188
H -1.862 -1.403 0.964
H 1.384 0.598 1.882
H -0.268 4.680 -0.622
N -0.401 -0.568 2.153
C -0.151 -1.179 -0.394
H 3.426 -3.737 3.262
C -1.103 -0.753 -1.511
H 3.999 -3.327 1.608
C 1.810 -1.513 1.868
C 1.005 -2.782 1.957
H -3.129 3.968 -0.189
H -1.724 -2.546 -1.505
C -0.151 -2.803 0.992
H 1.098 -2.888 -0.711
C -2.865 0.756 -0.542
H 0.720 -0.519 -0.378
H 0.125 1.501 -3.372
H 2.126 -1.366 0.830
O 2.010 -3.759 1.736
C -1.484 3.004 -1.178
N 0.158 -2.627 -0.443
C -1.653 0.617 -1.214
C 3.188 -3.223 2.331
H -0.545 -0.727 -2.455
C 1.054 3.088 -2.268
H -3.447 -0.125 -0.312
H 0.599 -2.868 2.972
H 1.490 3.243 -1.273
C -2.693 3.021 -0.489
C -0.777 -1.379 1.018
C 1.032 -0.314 2.375
H -0.931 0.291 2.169
C -0.941 1.775 -1.548
H 1.018 0.968 -1.958
O 0.155 4.139 -2.561
H -1.495 5.042 -1.843

### O[C@@H](c1cncc2ccccc12)[C@@H]1NC[C@H]2CCCCCC[C@@H]21, C20H26N2O

Rotational constants (GHz): 0.558, 0.140, 0.131

49
O[C@@H](c1cncc2ccccc12)[C@@H]1NC[C@H]2CCCCCC[C@@H]21 C20H26N2O
H 1.971 -4.805 -2.246
C -1.802 4.382 2.336
H 0.604 -4.836 -1.166
H 0.560 -3.528 -3.469
H 0.645 -1.816 1.991
N -1.548 3.451 3.221
H -1.488 -0.675 1.681
H 0.070 4.314 -2.602
C -0.705 -2.159 -0.535
C 1.245 -1.868 1.075
H -0.896 -1.697 -2.621
H -1.415 -3.313 -2.194
C -0.274 2.249 1.540
H 2.137 -1.263 1.251
H 0.621 0.450 2.175
H 2.214 1.895 1.193
C 0.467 -1.256 -0.087
H -1.367 6.194 -1.864
H 1.162 -1.084 -0.908
H -2.764 -1.960 0.262
C 0.709 -3.109 -2.472
H 0.814 -3.994 1.052
H -0.698 -3.067 0.068
O 1.768 1.243 0.647
H -0.397 0.621 -0.672
C -1.137 5.394 -1.176
H 1.416 -2.286 -2.604
N -1.575 -0.286 0.747
C -0.322 4.320 -1.595
C -0.641 -2.563 -2.003
C -0.013 3.288 -0.744
C -1.319 4.368 1.002
H 2.376 -3.563 1.676
C 0.490 0.988 1.229
C -0.519 3.279 0.583
H -2.416 5.215 2.661
C 2.303 -3.693 -0.465
H -2.241 6.238 0.449
H 2.907 -2.858 -0.831
C 1.664 -3.329 0.882
H -0.602 1.644 3.552
C -1.975 -1.351 -0.177
C 1.368 -4.176 -1.589
H -2.379 -0.879 -1.076
C -0.788 2.404 2.803
C -1.623 5.419 0.105
H 3.005 -4.507 -0.275
C -0.243 0.072 0.261
H 0.635 2.491 -1.071

### O[C@@H](c1cncc2ccccc12)[C@H]1NC[C@@H]2CCCCCC[C@@H]21, C20H26N2O

Rotational constants (GHz): 0.462, 0.157, 0.135

49
O[C@@H](c1cncc2ccccc12)[C@H]1NC[C@@H]2CCCCCC[C@@H]21 C20H26N2O
C 1.055 -2.687 -0.350
C 3.550 -3.788 -0.663
C 2.833 -1.304 2.652
H 0.849 -1.107 1.920
C -1.344 3.801 -0.902
H -0.839 1.077 -3.437
H -0.614 4.540 -0.564
H 0.625 -0.120 -0.280
N 2.633 -4.082 -1.550
H -2.834 4.799 0.233
C -1.584 1.301 -1.383
C -1.430 0.675 1.163
C -1.507 0.221 -0.292
H -0.447 1.109 1.370
C -0.323 -2.067 -0.280
H -3.363 3.249 -0.348
H -1.126 -2.337 -1.966
C 1.822 -1.548 1.755
H -2.125 -0.040 -2.984
C 1.399 -3.530 -1.377
C -0.268 -0.585 -0.708
C 3.331 -2.947 0.458
N -0.242 -0.524 -2.179
H 0.057 2.589 -1.976
H -0.693 -2.134 0.746
H -1.183 3.355 1.759
C -2.506 3.767 0.092
C -2.218 3.152 1.466
H -2.655 1.480 2.706
C 4.357 -2.678 1.393
H -2.603 1.679 -1.476
O -1.260 -2.734 -1.090
H 2.646 -0.672 3.509
H 0.012 2.258 -0.269
C 4.114 -1.868 2.472
H -1.490 -0.225 1.782
H 5.332 -3.123 1.242
C 2.047 -2.378 0.626
H 4.897 -1.661 3.188
H -2.380 -0.430 -0.405
H -3.465 1.413 1.162
H -1.729 4.164 -1.858
H 4.532 -4.227 -0.805
C -2.509 1.653 1.638
C -1.234 0.475 -2.619
H 0.681 -0.304 -2.519
H 0.660 -3.807 -2.113
C -0.624 2.472 -1.130
H -2.840 3.676 2.194